**Conformers (computed, gas phase, atoms numbered as in the SMILES, hydrogens last, machine-learned potential, ±0.004 eV)**

C=C[C@@H](OC(C)=O)c1ccncc1

{"conformer": "1", "shape": "C1-C2-C3-O4 0°; C2-C3-O4-C5 -157°; C3-O4-C5-C6 -177°; C2-C3-C8-C9 -54°", "delta_e_ev": 0.000}
{"conformer": "2", "shape": "C1-C2-C3-O4 115°; C2-C3-O4-C5 -86°; C3-O4-C5-C6 177°; C2-C3-C8-C9 88°", "delta_e_ev": 0.012}
{"conformer": "3", "shape": "C1-C2-C3-O4 123°; C2-C3-O4-C5 -161°; C3-O4-C5-C6 -179°; C2-C3-C8-C9 101°", "delta_e_ev": 0.025}
{"conformer": "4", "shape": "C1-C2-C3-O4 125°; C2-C3-O4-C5 -134°; C3-O4-C5-C6 178°; C2-C3-C8-C9 -175°", "delta_e_ev": 0.054}
{"conformer": "5", "shape": "C1-C2-C3-O4 127°; C2-C3-O4-C5 -141°; C3-O4-C5-C6 -180°; C2-C3-C8-C9 162°", "delta_e_ev": 0.054}

C=C[C@@H](OC)OC(=O)CBr

{"conformer": "1", "shape": "C1-C2-C3-O4 139°; C2-C3-O4-C5 -172°; C2-C3-O6-C7 92°; C3-O6-C7-O8 -5°; O6-C7-C9-Br10 -79°", "delta_e_ev": 0.000}
{"conformer": "2", "shape": "C1-C2-C3-O4 126°; C2-C3-O4-C5 -170°; C2-C3-O6-C7 136°; C3-O6-C7-O8 6°; O6-C7-C9-Br10 80°", "delta_e_ev": 0.031}
{"conformer": "3", "shape": "C1-C2-C3-O4 128°; C2-C3-O4-C5 -171°; C2-C3-O6-C7 136°; C3-O6-C7-O8 2°; O6-C7-C9-Br10 -175°", "delta_e_ev": 0.046}
{"conformer": "4", "shape": "C1-C2-C3-O4 7°; C2-C3-O4-C5 -169°; C2-C3-O6-C7 82°; C3-O6-C7-O8 1°; O6-C7-C9-Br10 81°", "delta_e_ev": 0.047}
{"conformer": "5", "shape": "C1-C2-C3-O4 8°; C2-C3-O4-C5 -169°; C2-C3-O6-C7 138°; C3-O6-C7-O8 -1°; O6-C7-C9-Br10 179°", "delta_e_ev": 0.054}

C=C[C@@H](OC)OC(=O)CC(C)=O

{"conformer": "1", "shape": "C1-C2-C3-O4 5°; C2-C3-O4-C5 -169°; C2-C3-O6-C7 91°; C3-O6-C7-O8 -8°; O6-C7-C9-C10 -78°", "delta_e_ev": 0.000}
{"conformer": "2", "shape": "C1-C2-C3-O4 4°; C2-C3-O4-C5 -169°; C2-C3-O6-C7 93°; C3-O6-C7-O8 -8°; O6-C7-C9-C10 -76°", "delta_e_ev": 0.001}
{"conformer": "3", "shape": "C1-C2-C3-O4 137°; C2-C3-O4-C5 -170°; C2-C3-O6-C7 88°; C3-O6-C7-O8 1°; O6-C7-C9-C10 -174°", "delta_e_ev": 0.019}
{"conformer": "4", "shape": "C1-C2-C3-O4 139°; C2-C3-O4-C5 -171°; C2-C3-O6-C7 94°; C3-O6-C7-O8 -4°; O6-C7-C9-C10 -41°", "delta_e_ev": 0.023}
{"conformer": "5", "shape": "C1-C2-C3-O4 128°; C2-C3-O4-C5 -171°; C2-C3-O6-C7 135°; C3-O6-C7-O8 3°; O6-C7-C9-C10 -178°", "delta_e_ev": 0.033}

C=C[C@@H](OC)OC(=O)CC(N)=O

{"conformer": "1", "shape": "C1-C2-C3-O4 136°; C2-C3-O4-C5 -171°; C2-C3-O6-C7 88°; C3-O6-C7-O8 3°; O6-C7-C9-C10 -149°; hydrogen bond N11-H···O8 1.99 Å", "delta_e_ev": 0.000}
{"conformer": "2", "shape": "C1-C2-C3-O4 8°; C2-C3-O4-C5 -170°; C2-C3-O6-C7 138°; C3-O6-C7-O8 -2°; O6-C7-C9-C10 157°; hydrogen bond N11-H···O8 1.98 Å", "delta_e_ev": 0.024}
{"conformer": "3", "shape": "C1-C2-C3-O4 117°; C2-C3-O4-C5 -91°; C2-C3-O6-C7 163°; C3-O6-C7-O8 -6°; O6-C7-C9-C10 151°; hydrogen bond N11-H···O8 1.99 Å", "delta_e_ev": 0.050}
{"conformer": "4", "shape": "C1-C2-C3-O4 -130°; C2-C3-O4-C5 55°; C2-C3-O6-C7 149°; C3-O6-C7-O8 -3°; O6-C7-C9-C10 -160°; hydrogen bond N11-H···O8 1.97 Å", "delta_e_ev": 0.056}
{"conformer": "5", "shape": "C1-C2-C3-O4 4°; C2-C3-O4-C5 -170°; C2-C3-O6-C7 93°; C3-O6-C7-O8 -9°; O6-C7-C9-C10 -52°", "delta_e_ev": 0.113}

C=C[C@@H](OC)OC(=O)C[C@H]1CO1

{"conformer": "1", "shape": "C1-C2-C3-O4 132°; C2-C3-O4-C5 -172°; C2-C3-O6-C7 109°; C3-O6-C7-O8 -4°; O6-C7-C9-C10 -104°", "delta_e_ev": 0.000}
{"conformer": "2", "shape": "C1-C2-C3-O4 138°; C2-C3-O4-C5 -172°; C2-C3-O6-C7 95°; C3-O6-C7-O8 -5°; O6-C7-C9-C10 -35°", "delta_e_ev": 0.002}
{"conformer": "3", "shape": "C1-C2-C3-O4 -131°; C2-C3-O4-C5 -171°; C2-C3-O6-C7 134°; C3-O6-C7-O8 -7°; O6-C7-C9-C10 -51°", "delta_e_ev": 0.025}
{"conformer": "4", "shape": "C1-C2-C3-O4 127°; C2-C3-O4-C5 -172°; C2-C3-O6-C7 137°; C3-O6-C7-O8 1°; O6-C7-C9-C10 165°", "delta_e_ev": 0.027}
{"conformer": "5", "shape": "C1-C2-C3-O4 5°; C2-C3-O4-C5 -170°; C2-C3-O6-C7 84°; C3-O6-C7-O8 -2°; O6-C7-C9-C10 157°", "delta_e_ev": 0.040}

C=C[C@@H](OC)OC(=O)COC(C)=O

{"conformer": "1", "shape": "C1-C2-C3-O4 137°; C2-C3-O4-C5 -171°; C2-C3-O6-C7 97°; C3-O6-C7-O8 -1°; O6-C7-C9-O10 -167°", "delta_e_ev": 0.000}
{"conformer": "2", "shape": "C1-C2-C3-O4 9°; C2-C3-O4-C5 -122°; C2-C3-O6-C7 160°; C3-O6-C7-O8 -2°; O6-C7-C9-O10 170°", "delta_e_ev": 0.055}
{"conformer": "3", "shape": "C1-C2-C3-O4 124°; C2-C3-O4-C5 -121°; C2-C3-O6-C7 162°; C3-O6-C7-O8 -4°; O6-C7-C9-O10 178°", "delta_e_ev": 0.078}
{"conformer": "4", "shape": "C1-C2-C3-O4 127°; C2-C3-O4-C5 -171°; C2-C3-O6-C7 136°; C3-O6-C7-O8 2°; O6-C7-C9-O10 -177°", "delta_e_ev": 0.106}
{"conformer": "5", "shape": "C1-C2-C3-O4 9°; C2-C3-O4-C5 -169°; C2-C3-O6-C7 137°; C3-O6-C7-O8 -1°; O6-C7-C9-O10 180°", "delta_e_ev": 0.114}